## Computed bond dissociation enthalpies (gas phase, 298.15 K, from a machine-learned potential, ±0.5 kcal/mol)

### CN(C)C1CCN(C(F)(F)F)C1

bond: radicals formed; bond dissociation enthalpy (kcal/mol)
- C-N: C[N]C + FC(F)(F)N1C[CH]CC1; 77.8
- C-N: methyl radical ([CH3]) + C[N]C1CCN(C(F)(F)F)C1; 78.9
- C-H: CN(C)[C]1CCN(C(F)(F)F)C1 + hydrogen atom ([H]); 90.8
- C-H: [CH2]N(C)C1CCN(C(F)(F)F)C1 + hydrogen atom ([H]); 93.3
- C-H: CN(C)C1C[CH]N(C(F)(F)F)C1 + hydrogen atom ([H]); 93.5
- C-H: CN(C)C1[CH]N(C(F)(F)F)CC1 + hydrogen atom ([H]); 94.5
- C-N: CN(C)C1CC[N]C1 + F[C](F)F; 94.8
- C-H: CN(C)C1[CH]CN(C(F)(F)F)C1 + hydrogen atom ([H]); 99.4
- C-F: CN(C)C1CCN([C](F)F)C1 + fluorine atom ([F]); 124.8

### C#CCC(=O)C(=O)COC(C)=O

- C-C: C#C[CH2] + CC(=O)OCC(=O)[C]=O; 71.8
- C-C: C#CC[C]=O + CC(=O)OC[C]=O; 74.3
- C-O: C#CCC(=O)C([CH2])=O + CC([O])=O; 79.6
- C-C: C#CCC(=O)[C]=O + [CH2]OC(C)=O; 80.8
- C-H: C#C[CH]C(=O)C(=O)COC(C)=O + hydrogen atom ([H]); 83.4
- C-H: C#CCC(=O)C(=O)[CH]OC(C)=O + hydrogen atom ([H]); 88.9
- C-C: C#CCC(=O)C(=O)CO[C]=O + methyl radical ([CH3]); 96.6
- C-H: C#CCC(=O)C(=O)COC([CH2])=O + hydrogen atom ([H]); 98.8
- C-O: C#CCC(=O)C(=O)C[O] + acetyl radical (C[C]=O); 102.6
- C-C: [C]#C + [CH2]C(=O)C(=O)COC(C)=O; 115.6
- C-H: [C]#CCC(=O)C(=O)COC(C)=O + hydrogen atom ([H]); 133.8

### Cc1ccc2nc(C3CC3)[nH]c2c1

- C-H: [CH2]c1ccc2nc(C3CC3)[nH]c2c1 + hydrogen atom ([H]); 88.8
- N-H: Cc1ccc2c(c1)[N]C(C1CC1)=N2 + hydrogen atom ([H]); 94.8
- C-H: Cc1ccc2nc([C]3CC3)[nH]c2c1 + hydrogen atom ([H]); 100.2
- C-C: methyl radical ([CH3]) + [c]1ccc2nc(C3CC3)[nH]c2c1; 103.2
- C-H: Cc1ccc2nc(C3[CH]C3)[nH]c2c1 + hydrogen atom ([H]); 108.8
- C-H: Cc1[c]cc2nc(C3CC3)[nH]c2c1 + hydrogen atom ([H]); 112.8
- C-H: Cc1[c]c2[nH]c(C3CC3)nc2cc1 + hydrogen atom ([H]); 113.3
- C-H: Cc1c[c]c2nc(C3CC3)[nH]c2c1 + hydrogen atom ([H]); 114.2
- C-C: Cc1ccc2n[c][nH]c2c1 + [CH]1CC1; 119.6

### NCc1cnc(C(=O)O)cn1

- C-N: amino radical ([NH2]) + [CH2]c1cnc(C(=O)O)cn1; 74.1
- C-H: N[CH]c1cnc(C(=O)O)cn1 + hydrogen atom ([H]); 78.0
- C-C: [CH2]N + O=C(O)c1cn[c]cn1; 94.0
- N-H: [NH]Cc1cnc(C(=O)O)cn1 + hydrogen atom ([H]); 99.9
- C-C: NCc1cn[c]cn1 + O=[C]O; 101.5
- C-H: NCc1[c]nc(C(=O)O)cn1 + hydrogen atom ([H]); 108.9
- C-H: NCc1cnc(C(=O)O)[c]n1 + hydrogen atom ([H]); 109.7
- C-O: NCc1cnc([C]=O)cn1 + hydroxyl radical ([OH]); 112.1
- O-H: NCc1cnc(C([O])=O)cn1 + hydrogen atom ([H]); 112.5

### COC(=O)COC(=O)C(O)C(=O)O

- C-C: COC(=O)COC(=O)[CH]O + O=[C]O; 73.9
- C-C: COC(=O)CO[C]=O + O=C(O)[CH]O; 75.9
- C-H: COC(=O)COC(=O)[C](O)C(=O)O + hydrogen atom ([H]); 84.2
- C-O: [CH2]C(=O)OC + [O]C(=O)C(O)C(=O)O; 85.9
- C-O: COC(=O)COC(=O)[CH]C(=O)O + hydroxyl radical ([OH]); 86.6
- C-O: methyl radical ([CH3]) + [O]C(=O)COC(=O)C(O)C(=O)O; 91.1
- C-C: CO[C]=O + [CH2]OC(=O)C(O)C(=O)O; 91.8
- C-H: COC(=O)[CH]OC(=O)C(O)C(=O)O + hydrogen atom ([H]); 95.7
- C-H: [CH2]OC(=O)COC(=O)C(O)C(=O)O + hydrogen atom ([H]); 100.2
- C-O: methoxy radical (C[O]) + O=[C]COC(=O)C(O)C(=O)O; 101.1
- C-O: COC(=O)C[O] + O=[C]C(O)C(=O)O; 102.5
- C-O: COC(=O)COC(=O)C(O)[C]=O + hydroxyl radical ([OH]); 109.6
- O-H: COC(=O)COC(=O)C(O)C([O])=O + hydrogen atom ([H]); 111.6
- O-H: COC(=O)COC(=O)C([O])C(=O)O + hydrogen atom ([H]); 112.8

### C=CCOc1cccc(OC)c1

- C-O: allyl radical ([CH2]C=C) + COc1cccc([O])c1; 50.4
- C-O: C=CCOc1cccc([O])c1 + methyl radical ([CH3]); 64.0
- C-H: C=C[CH]Oc1cccc(OC)c1 + hydrogen atom ([H]); 81.8
- C-H: [CH2]Oc1cccc(OCC=C)c1 + hydrogen atom ([H]); 97.7
- C-C: vinyl radical ([CH]=C) + [CH2]Oc1cccc(OC)c1; 97.9
- C-O: C=CCOc1c[c]ccc1 + methoxy radical (C[O]); 101.9
- C-O: C=CC[O] + COc1c[c]ccc1; 102.0
- C-H: C=[C]COc1cccc(OC)c1 + hydrogen atom ([H]); 109.1
- C-H: [CH]=CCOc1cccc(OC)c1 + hydrogen atom ([H]); 111.6
- C-H: C=CCOc1c[c]cc(OC)c1 + hydrogen atom ([H]); 112.5
- C-H: C=CCOc1[c]c(OC)ccc1 + hydrogen atom ([H]); 113.2
- C-H: C=CCOc1[c]ccc(OC)c1 + hydrogen atom ([H]); 113.6
- C-H: C=CCOc1cc[c]c(OC)c1 + hydrogen atom ([H]); 113.7

### C#Cc1ccc2ccc(Cl)cc2n1

- C-Cl: C#Cc1ccc2cc[c]cc2n1 + chlorine atom ([Cl]); 96.7
- C-H: C#Cc1c[c]c2ccc(Cl)cc2n1 + hydrogen atom ([H]); 112.8
- C-H: C#Cc1ccc2[c]cc(Cl)cc2n1 + hydrogen atom ([H]); 113.2
- C-H: C#Cc1[c]cc2ccc(Cl)cc2n1 + hydrogen atom ([H]); 114.2
- C-H: C#Cc1ccc2c[c]c(Cl)cc2n1 + hydrogen atom ([H]); 114.8
- C-H: C#Cc1ccc2ccc(Cl)[c]c2n1 + hydrogen atom ([H]); 116.9
- C-C: [C]#C + Clc1ccc2cc[c]nc2c1; 132.1
- C-H: [C]#Cc1ccc2ccc(Cl)cc2n1 + hydrogen atom ([H]); 133.6

### CC(C)(C)c1ccc(CO)o1

- C-C: methyl radical ([CH3]) + C[C](C)c1ccc(CO)o1; 73.1
- C-O: [CH2]c1ccc(C(C)(C)C)o1 + hydroxyl radical ([OH]); 77.2
- C-H: CC(C)(C)c1ccc([CH]O)o1 + hydrogen atom ([H]); 81.0
- C-H: [CH2]C(C)(C)c1ccc(CO)o1 + hydrogen atom ([H]); 102.8
- O-H: CC(C)(C)c1ccc(C[O])o1 + hydrogen atom ([H]); 106.4
- C-C: CC(C)(C)c1cc[c]o1 + [CH2]O; 107.7
- C-C: tert-butyl radical (C[C](C)C) + OCc1cc[c]o1; 109.7
- C-H: CC(C)(C)c1[c]cc(CO)o1 + hydrogen atom ([H]); 119.5
- C-H: CC(C)(C)c1c[c]c(CO)o1 + hydrogen atom ([H]); 119.8